Computed conformers of COC(=O)[C@@H](CF)CC=O (isolated molecules, atoms numbered as in the SMILES, hydrogens last, machine-learned potential, ±0.004 eV):

conformer: shape, relative energy (eV)
- 1: C1-O2-C3-O4 1°; O2-C3-C5-C6 52°; C3-C5-C6-F7 61°; C3-C5-C8-C9 162°; C5-C8-C9-O10 -4°, 0.000
- 2: C1-O2-C3-O4 -2°; O2-C3-C5-C6 87°; C3-C5-C6-F7 -178°; C3-C5-C8-C9 65°; C5-C8-C9-O10 0°, 0.001
- 3: C1-O2-C3-O4 3°; O2-C3-C5-C6 19°; C3-C5-C6-F7 -178°; C3-C5-C8-C9 -59°; C5-C8-C9-O10 2°, 0.010
- 4: C1-O2-C3-O4 2°; O2-C3-C5-C6 -118°; C3-C5-C6-F7 69°; C3-C5-C8-C9 68°; C5-C8-C9-O10 8°, 0.039
- 5: C1-O2-C3-O4 -1°; O2-C3-C5-C6 100°; C3-C5-C6-F7 -61°; C3-C5-C8-C9 63°; C5-C8-C9-O10 -1°, 0.044